**Calculated conformers (isolated molecules, atoms numbered as in the SMILES, hydrogens last, ±0.1 kcal/mol)**

**CC(=O)[C@H]1O[C@H]1[C@H](C)[C@@H]1CCCC[C@]23CCCC[C@@H]2CCCC[C@H]13**

conformer: shape, relative energy (kcal/mol)
1: C1-C2-C4-O5 -1°; O5-C6-C7-C8 -36°; C6-C7-C9-C10 51°; C13 on C14 axial; C24 on C14 equatorial; C20 on C19 equatorial, 0.00
2: C1-C2-C4-O5 6°; O5-C6-C7-C8 -54°; C6-C7-C9-C10 49°; C13 on C14 axial; C24 on C14 equatorial; C20 on C19 equatorial, 0.15
3: C1-C2-C4-O5 176°; O5-C6-C7-C8 -82°; C6-C7-C9-C10 -159°, 1.04
4: C1-C2-C4-O5 13°; O5-C6-C7-C8 -77°; C6-C7-C9-C10 -168°; C13 on C14 axial; C24 on C14 equatorial; C20 on C19 equatorial, 1.33
5: C1-C2-C4-O5 -168°; O5-C6-C7-C8 52°; C6-C7-C9-C10 74°; C13 on C14 axial; C24 on C14 equatorial; C20 on C19 equatorial, 1.35

**CC(=O)[C@H]1O[C@@H]1[C@H](C)[C@H]1CCCC[C@]23CCCC[C@H]2CCCC[C@@H]13**

1: C1-C2-C4-O5 -9°; O5-C6-C7-C8 -17°; C6-C7-C9-C10 -174°; C13 on C14 axial; C24 on C14 equatorial; C20 on C19 axial, 0.00
2: C1-C2-C4-O5 -10°; O5-C6-C7-C8 -45°; C6-C7-C9-C10 59°; C13 on C14 axial; C24 on C14 equatorial; C20 on C19 axial, 1.30
3: C1-C2-C4-O5 -12°; O5-C6-C7-C8 -162°; C6-C7-C9-C10 65°; C13 on C14 axial; C24 on C14 equatorial; C20 on C19 axial, 1.38
4: C1-C2-C4-O5 -11°; O5-C6-C7-C8 -33°; C6-C7-C9-C10 97°; C13 on C14 axial; C24 on C14 equatorial; C20 on C19 axial, 3.24
5: C1-C2-C4-O5 -15°; O5-C6-C7-C8 -165°; C6-C7-C9-C10 66°; C13 on C14 axial; C24 on C14 equatorial; C20 on C19 axial, 3.88

**CC(=O)[C@H]1O[C@@H]1[C@H](C)[C@@H]1CCCC[C@]23CCCC[C@@H]2CCCC[C@@H]13**

1: C1-C2-C4-O5 -14°; O5-C6-C7-C8 -154°; C6-C7-C9-C10 62°; C13 on C14 axial; C24 on C14 equatorial; C20 on C19 equatorial, 0.00
2: C1-C2-C4-O5 -14°; O5-C6-C7-C8 -167°; C6-C7-C9-C10 54°; C13 on C14 axial; C24 on C14 equatorial; C20 on C19 equatorial, 0.28
3: C1-C2-C4-O5 -15°; O5-C6-C7-C8 -145°; C6-C7-C9-C10 -53°; C13 on C14 axial; C24 on C14 equatorial; C20 on C19 equatorial, 0.94
4: C1-C2-C4-O5 -13°; O5-C6-C7-C8 -49°; C6-C7-C9-C10 65°; C13 on C14 axial; C24 on C14 equatorial; C20 on C19 equatorial, 1.22
5: C1-C2-C4-O5 154°; O5-C6-C7-C8 -157°; C6-C7-C9-C10 62°; C13 on C14 axial; C24 on C14 equatorial; C20 on C19 equatorial, 2.18